Computed enthalpies of isomers of C11H16BrClO (gas phase, 298.15 K, machine-learned potential, ±1 kJ/mol)

isomer: relative enthalpy (kJ/mol)
- Cl[C@@H]1CC[C@H]2[C@@H]3COCC[C@H]3C[C@@]12Br: 8.9
- Cl[C@@H]1CC[C@@H]2[C@H]3COCC[C@@H]3C[C@]12Br: 0.0
- Cl[C@@H]1CC[C@@H]2[C@H]3COCC[C@H]3C[C@@]12Br: 42.5
- Cl[C@@H]1CC[C@@H]2[C@@H]3COCC[C@H]3C[C@]12Br: 6.4